Bond lengths and angles (calculated, isolated molecules, atoms numbered as in the SMILES, hydrogens last):

OC/C=C/[C@@H]1C[C@H]1Cl:

bond	length (Å)
O1-C2	1.423
C2-C3	1.494
C3=C4	1.335
C4-C5	1.479
C5-C6	1.507
C6-C7	1.492
C7-Cl8	1.752
C7-C5	1.503

angle	value (degrees)
O1-C2-C3	111.8
C2-C3-C4	123.1
C3-C4-C5	125.8
C4-C5-C6	122.3
C4-C5-C7	118.9
C6-C5-C7	59.4
C5-C6-C7	60.1
C6-C7-Cl8	119.3
C6-C7-C5	60.4
Cl8-C7-C5	119.3

OC/C=C\[C@@H]1C[C@@H]1Cl:

bond	length (Å)
O1-C2	1.421
C2-C3	1.496
C3=C4	1.335
C4-C5	1.488
C5-C6	1.508
C6-C7	1.492
C7-Cl8	1.753
C7-C5	1.507

angle	value (degrees)
O1-C2-C3	111.4
C2-C3-C4	125.0
C3-C4-C5	124.4
C4-C5-C6	119.7
C4-C5-C7	121.6
C6-C5-C7	59.3
C5-C6-C7	60.3
C6-C7-Cl8	119.1
C6-C7-C5	60.4
Cl8-C7-C5	120.2

OC/C=C\[C@@H]1C[C@H]1Cl:

bond	length (Å)
O1-C2	1.423
C2-C3	1.495
C3=C4	1.338
C4-C5	1.473
C5-C6	1.518
C6-C7	1.487
C7-Cl8	1.751
C7-C5	1.502

angle	value (degrees)
O1-C2-C3	111.5
C2-C3-C4	126.5
C3-C4-C5	127.0
C4-C5-C6	119.1
C4-C5-C7	118.3
C6-C5-C7	59.0
C5-C6-C7	60.0
C6-C7-Cl8	119.1
C6-C7-C5	61.0
Cl8-C7-C5	118.6

CP(C)n1nnnc1C(=O)Cc1ccccc1:

bond	length (Å)
C1-P2	1.824
P2-C3	1.826
P2-N4	1.785
N4:N5	1.350
N5:N6	1.295
N6:N7	1.350
N7:C8	1.318
C8-C9	1.481
C9=O10	1.214
C9-C11	1.506
C11-C12	1.513
C12:C13	1.395
C13:C14	1.390
C14:C15	1.391
C15:C16	1.390
C16:C17	1.391
C8:N4	1.349
C17:C12	1.393

angle	value (degrees)
C1-P2-C3	99.5
C1-P2-N4	97.4
C3-P2-N4	98.1
P2-N4-N5	124.0
P2-N4-C8	129.2
N5-N4-C8	106.7
N4-N5-N6	107.4
N5-N6-N7	110.8
N6-N7-C8	105.6
N7-C8-C9	125.8
N7-C8-N4	109.5
C9-C8-N4	124.6
C8-C9-O10	119.5
C8-C9-C11	116.5

C[S@@](=O)/C=C/c1cccc(CC(=O)O)c1:

bond	length (Å)
C1-S2	1.800
S2=O3	1.480
S2-C4	1.773
C4=C5	1.335
C5-C6	1.466
C6:C7	1.398
C7:C8	1.389
C8:C9	1.390
C9:C10	1.394
C10-C11	1.512
C11-C12	1.507
C12=O13	1.203
C12-O14	1.347
C10:C15	1.390
C15:C6	1.397

angle	value (degrees)
C1-S2-O3	106.9
C1-S2-C4	95.9
O3-S2-C4	107.5
S2-C4-C5	118.9
C4-C5-C6	126.3
C5-C6-C7	118.7
C5-C6-C15	122.6
C7-C6-C15	118.7
C6-C7-C8	120.6
C7-C8-C9	120.1
C8-C9-C10	120.1
C9-C10-C11	120.8
C9-C10-C15	119.5
C11-C10-C15	119.7

C[S@@](=O)/C=C\c1cccc(CC(=O)O)c1:

bond	length (Å)
C1-S2	1.800
S2=O3	1.481
S2-C4	1.789
C4=C5	1.340
C5-C6	1.467
C6:C7	1.400
C7:C8	1.387
C8:C9	1.392
C9:C10	1.392
C10-C11	1.501
C11-C12	1.510
C12=O13	1.202
C12-O14	1.347
C10:C15	1.392
C15:C6	1.396

angle	value (degrees)
C1-S2-O3	107.2
C1-S2-C4	96.5
O3-S2-C4	104.8
S2-C4-C5	130.1
C4-C5-C6	129.3
C5-C6-C7	118.4
C5-C6-C15	123.1
C7-C6-C15	118.5
C6-C7-C8	120.6
C7-C8-C9	120.0
C8-C9-C10	120.2
C9-C10-C11	120.8
C9-C10-C15	119.3
C11-C10-C15	119.9